Reaction enthalpies from bond strengths, calculated (gas phase, 298.15 K, bond dissociation enthalpies in kcal/mol, ±0.5 kcal/mol)

CCCCC(C)Br + N (ammonia) → CC(Br)CCN + CC (ethane)
Broken: C-C in CCCCC(C)Br 88.8, N-H in N (ammonia) 107.2
Formed: C-N in CC(Br)CCN 86.3, C-H in CC (ethane) 101.0
ΔH = 196.0 - 187.3 = 8.7 kcal/mol

CCCCC(C)C(=O)O + OO (hydrogen peroxide) → O (water) + CC(O)CCC(C)C(=O)O
Broken: H-C in CCCCC(C)C(=O)O 98.8, O-O in OO (hydrogen peroxide) 50.1
Formed: H-O in O (water) 118.6, C-O in CC(O)CCC(C)C(=O)O 96.4
ΔH = 148.9 - 215.0 = -66.1 kcal/mol

CCCCC(C)C(C)C + CCl (chloromethane) → CC (ethane) + CCCCC(C)C(C)Cl
Broken: C-C in CCCCC(C)C(C)C 86.6, C-Cl in CCl (chloromethane) 83.6
Formed: C-C in CC (ethane) 90.0, C-Cl in CCCCC(C)C(C)Cl 84.6
ΔH = 170.2 - 174.6 = -4.4 kcal/mol